## Bond dissociation enthalpies, calculated (isolated molecules, 298.15 K, ±2 kJ/mol)

### O=[N+]([O-])c1ccc2cc(O)oc2c1

bond  radicals formed                                        bond dissociation enthalpy (kJ/mol)
O-H   [O]c1cc2ccc([N+](=O)[O-])cc2o1 + [H] (hydrogen atom)   298
C-N   O=[N+][O-] + Oc1cc2cc[c]cc2o1                          314
C-H   O=[N+]([O-])c1c[c]c2cc(O)oc2c1 + [H] (hydrogen atom)   479
C-H   O=[N+]([O-])c1[c]cc2cc(O)oc2c1 + [H] (hydrogen atom)   484
C-H   O=[N+]([O-])c1[c]c2oc(O)cc2cc1 + [H] (hydrogen atom)   493
C-O   O=[N+]([O-])c1ccc2c[c]oc2c1 + [OH] (hydroxyl radical)  505
C-H   O=[N+]([O-])c1ccc2[c]c(O)oc2c1 + [H] (hydrogen atom)   512

### OCc1cc2ccc(-c3ccccc3)cc2o1

bond  radicals formed                                          bond dissociation enthalpy (kJ/mol)
C-O   [OH] (hydroxyl radical) + [CH2]c1cc2ccc(-c3ccccc3)cc2o1  321
C-H   O[CH]c1cc2ccc(-c3ccccc3)cc2o1 + [H] (hydrogen atom)      344
O-H   [O]Cc1cc2ccc(-c3ccccc3)cc2o1 + [H] (hydrogen atom)       444
C-C   [CH2]O + [c]1cc2ccc(-c3ccccc3)cc2o1                      452
C-H   OCc1cc2ccc(-c3[c]cccc3)cc2o1 + [H] (hydrogen atom)       470
C-H   OCc1cc2ccc(-c3c[c]ccc3)cc2o1 + [H] (hydrogen atom)       471
C-H   OCc1cc2ccc(-c3cc[c]cc3)cc2o1 + [H] (hydrogen atom)       473
C-H   OCc1cc2c[c]c(-c3ccccc3)cc2o1 + [H] (hydrogen atom)       473
C-H   OCc1cc2[c]cc(-c3ccccc3)cc2o1 + [H] (hydrogen atom)       474
C-H   OCc1cc2ccc(-c3ccccc3)[c]c2o1 + [H] (hydrogen atom)       481
C-C   OCc1cc2cc[c]cc2o1 + [c]1ccccc1 (phenyl radical)          495
C-H   OCc1[c]c2ccc(-c3ccccc3)cc2o1 + [H] (hydrogen atom)       503

### OCc1cc2ccc(Br)cc2o1

bond  radicals formed                                   bond dissociation enthalpy (kJ/mol)
C-O   [OH] (hydroxyl radical) + [CH2]c1cc2ccc(Br)cc2o1  322
C-H   O[CH]c1cc2ccc(Br)cc2o1 + [H] (hydrogen atom)      334
C-Br  OCc1cc2cc[c]cc2o1 + [Br] (bromine atom)           343
O-H   [O]Cc1cc2ccc(Br)cc2o1 + [H] (hydrogen atom)       444
C-C   [CH2]O + Brc1ccc2c[c]oc2c1                        453
C-H   OCc1cc2[c]cc(Br)cc2o1 + [H] (hydrogen atom)       475
C-H   OCc1cc2c[c]c(Br)cc2o1 + [H] (hydrogen atom)       479
C-H   OCc1cc2ccc(Br)[c]c2o1 + [H] (hydrogen atom)       486
C-H   OCc1[c]c2ccc(Br)cc2o1 + [H] (hydrogen atom)       504

### OCc1cc2ccc(Cc3ccccc3)cc2o1

bond  radicals formed                                          bond dissociation enthalpy (kJ/mol)
C-O   [OH] (hydroxyl radical) + [CH2]c1cc2ccc(Cc3ccccc3)cc2o1  322
C-H   O[CH]c1cc2ccc(Cc3ccccc3)cc2o1 + [H] (hydrogen atom)      334
C-H   OCc1cc2ccc([CH]c3ccccc3)cc2o1 + [H] (hydrogen atom)      344
C-C   [CH2]c1ccc2cc(CO)oc2c1 + [c]1ccccc1 (phenyl radical)     375
C-C   OCc1cc2cc[c]cc2o1 + [CH2]c1ccccc1 (benzyl radical)       381
O-H   [O]Cc1cc2ccc(Cc3ccccc3)cc2o1 + [H] (hydrogen atom)       444
C-C   [CH2]O + [c]1cc2ccc(Cc3ccccc3)cc2o1                      451
C-H   OCc1cc2ccc(Cc3c[c]ccc3)cc2o1 + [H] (hydrogen atom)       471
C-H   OCc1cc2ccc(Cc3[c]cccc3)cc2o1 + [H] (hydrogen atom)       471
C-H   OCc1cc2ccc(Cc3cc[c]cc3)cc2o1 + [H] (hydrogen atom)       472
C-H   OCc1cc2c[c]c(Cc3ccccc3)cc2o1 + [H] (hydrogen atom)       474
C-H   OCc1cc2[c]cc(Cc3ccccc3)cc2o1 + [H] (hydrogen atom)       474
C-H   OCc1cc2ccc(Cc3ccccc3)[c]c2o1 + [H] (hydrogen atom)       481
C-H   OCc1[c]c2ccc(Cc3ccccc3)cc2o1 + [H] (hydrogen atom)       503

### OCc1cc2ccc(Cl)cc2o1

bond  radicals formed                                   bond dissociation enthalpy (kJ/mol)
C-O   [OH] (hydroxyl radical) + [CH2]c1cc2ccc(Cl)cc2o1  322
C-H   O[CH]c1cc2ccc(Cl)cc2o1 + [H] (hydrogen atom)      334
C-Cl  OCc1cc2cc[c]cc2o1 + [Cl] (chlorine atom)          405
O-H   [O]Cc1cc2ccc(Cl)cc2o1 + [H] (hydrogen atom)       444
C-C   [CH2]O + Clc1ccc2c[c]oc2c1                        453
C-H   OCc1cc2[c]cc(Cl)cc2o1 + [H] (hydrogen atom)       476
C-H   OCc1cc2c[c]c(Cl)cc2o1 + [H] (hydrogen atom)       481
C-H   OCc1cc2ccc(Cl)[c]c2o1 + [H] (hydrogen atom)       489
C-H   OCc1[c]c2ccc(Cl)cc2o1 + [H] (hydrogen atom)       504

### OCc1cc2ccc(F)cc2o1

bond  radicals formed                                  bond dissociation enthalpy (kJ/mol)
C-O   [OH] (hydroxyl radical) + [CH2]c1cc2ccc(F)cc2o1  322
C-H   O[CH]c1cc2ccc(F)cc2o1 + [H] (hydrogen atom)      345
O-H   [O]Cc1cc2ccc(F)cc2o1 + [H] (hydrogen atom)       444
C-C   [CH2]O + Fc1ccc2c[c]oc2c1                        453
C-H   OCc1cc2[c]cc(F)cc2o1 + [H] (hydrogen atom)       476
C-H   OCc1cc2c[c]c(F)cc2o1 + [H] (hydrogen atom)       484
C-H   OCc1cc2ccc(F)[c]c2o1 + [H] (hydrogen atom)       492
C-H   OCc1[c]c2ccc(F)cc2o1 + [H] (hydrogen atom)       504
C-F   OCc1cc2cc[c]cc2o1 + [F] (fluorine atom)          528